# Bond dissociation enthalpy by substituent, calculated (isolated molecules, 298.15 K, from a machine-learned potential, ±0.5 kcal/mol)

substituent,molecule,product,bond dissociation enthalpy (kcal/mol)
H,CCC(C)OS(=O)(=O)O,[CH2]C + C[CH]OS(=O)(=O)O,91.1
vinyl,C=CCCC(C)OS(=O)(=O)O,[CH2]CC=C + C[CH]OS(=O)(=O)O,91.5
nitro,CC(CC[N+](=O)[O-])OS(=O)(=O)O,C[CH]OS(=O)(=O)O + [CH2]C[N+](=O)[O-],94.8
hydroxy,CC(CCO)OS(=O)(=O)O,C[CH]OS(=O)(=O)O + [CH2]CO,96.1
methylsulfonyl,CC(CCS(C)(=O)=O)OS(=O)(=O)O,C[CH]OS(=O)(=O)O + [CH2]CS(C)(=O)=O,96.1
acetyl,CC(=O)CCC(C)OS(=O)(=O)O,[CH2]CC(C)=O + C[CH]OS(=O)(=O)O,96.4
methoxy,COCCC(C)OS(=O)(=O)O,[CH2]COC + C[CH]OS(=O)(=O)O,96.8
carboxy,CC(CCC(=O)O)OS(=O)(=O)O,C[CH]OS(=O)(=O)O + [CH2]CC(=O)O,96.9

substituent,molecule,product,bond dissociation enthalpy (kcal/mol)
dimethylamino,CC(=O)Nc1cc(N(C)C)no1,CC(=O)Nc1[c]c(N(C)C)no1 + [H],121.7
phenyl,CC(=O)Nc1cc(-c2ccccc2)no1,CC(=O)Nc1[c]c(-c2ccccc2)no1 + [H],122.0
tert-butyl,CC(=O)Nc1cc(C(C)(C)C)no1,CC(=O)Nc1[c]c(C(C)(C)C)no1 + [H],122.1
cyclopropyl,CC(=O)Nc1cc(C2CC2)no1,CC(=O)Nc1[c]c(C2CC2)no1 + [H],122.1
isopropyl,CC(=O)Nc1cc(C(C)C)no1,CC(=O)Nc1[c]c(C(C)C)no1 + [H],122.2
acetoxy,CC(=O)Nc1cc(OC(C)=O)no1,CC(=O)Nc1[c]c(OC(C)=O)no1 + [H],122.2
acetamido,CC(=O)Nc1cc(NC(C)=O)on1,CC(=O)Nc1[c]c(NC(C)=O)on1 + [H],122.2
aminomethyl,CC(=O)Nc1cc(CN)no1,CC(=O)Nc1[c]c(CN)no1 + [H],122.3
ethyl,CCc1cc(NC(C)=O)on1,CCc1[c]c(NC(C)=O)on1 + [H],122.3
vinyl,C=Cc1cc(NC(C)=O)on1,C=Cc1[c]c(NC(C)=O)on1 + [H],122.4
amino,CC(=O)Nc1cc(N)no1,CC(=O)Nc1[c]c(N)no1 + [H],122.5
benzyl,CC(=O)Nc1cc(Cc2ccccc2)no1,CC(=O)Nc1[c]c(Cc2ccccc2)no1 + [H],122.8
hydroxymethyl,CC(=O)Nc1cc(CO)no1,CC(=O)Nc1[c]c(CO)no1 + [H],122.8
H,CC(=O)Nc1ccno1,CC(=O)Nc1[c]cno1 + [H],122.9
mercapto,CC(=O)Nc1cc(S)no1,CC(=O)Nc1[c]c(S)no1 + [H],123.2
methylthio,CSc1cc(NC(C)=O)on1,CSc1[c]c(NC(C)=O)on1 + [H],123.2
ethynyl,C#Cc1cc(NC(C)=O)on1,C#Cc1[c]c(NC(C)=O)on1 + [H],123.5
methoxy,COc1cc(NC(C)=O)on1,COc1[c]c(NC(C)=O)on1 + [H],123.6
hydroxy,CC(=O)Nc1cc(O)no1,CC(=O)Nc1[c]c(O)no1 + [H],123.7
bromo,CC(=O)Nc1cc(Br)no1,CC(=O)Nc1[c]c(Br)no1 + [H],123.8
trifluoromethyl,CC(=O)Nc1cc(C(F)(F)F)no1,CC(=O)Nc1[c]c(C(F)(F)F)no1 + [H],123.9
chloro,CC(=O)Nc1cc(Cl)no1,CC(=O)Nc1[c]c(Cl)no1 + [H],124.0
cyano,CC(=O)Nc1cc(C#N)no1,CC(=O)Nc1[c]c(C#N)no1 + [H],124.0
fluoro,CC(=O)Nc1cc(F)no1,CC(=O)Nc1[c]c(F)no1 + [H],124.1
formyl,CC(=O)Nc1cc(C=O)no1,CC(=O)Nc1[c]c(C=O)no1 + [H],124.1
acetyl,CC(=O)Nc1cc(C(C)=O)no1,CC(=O)Nc1[c]c(C(C)=O)no1 + [H],124.1
methoxycarbonyl,COC(=O)c1cc(NC(C)=O)on1,COC(=O)c1[c]c(NC(C)=O)on1 + [H],124.2
carbamoyl,CC(=O)Nc1cc(C(N)=O)no1,CC(=O)Nc1[c]c(C(N)=O)no1 + [H],124.2
methylsulfonyl,CC(=O)Nc1cc(S(C)(=O)=O)no1,CC(=O)Nc1[c]c(S(C)(=O)=O)no1 + [H],124.5
carboxy,CC(=O)Nc1cc(C(=O)O)no1,CC(=O)Nc1[c]c(C(=O)O)no1 + [H],124.6
nitro,CC(=O)Nc1cc([N+](=O)[O-])no1,CC(=O)Nc1[c]c([N+](=O)[O-])no1 + [H],124.8

substituent,molecule,product,bond dissociation enthalpy (kcal/mol)
dimethylamino,CN(C)c1ccnc(C#N)n1,CN(C)c1[c]cnc(C#N)n1 + [H],112.9
silyl,N#Cc1nccc([SiH3])n1,N#Cc1nc[c]c([SiH3])n1 + [H],114.2
cyclopropyl,N#Cc1nccc(C2CC2)n1,N#Cc1nc[c]c(C2CC2)n1 + [H],114.8
acetoxy,CC(=O)Oc1ccnc(C#N)n1,CC(=O)Oc1[c]cnc(C#N)n1 + [H],114.9
H,N#Cc1ncccn1,N#Cc1nc[c]cn1 + [H],115.1
hydroxymethyl,N#Cc1nccc(CO)n1,N#Cc1nc[c]c(CO)n1 + [H],115.2
methylthio,CSc1ccnc(C#N)n1,CSc1[c]cnc(C#N)n1 + [H],115.3
acetamido,CC(=O)Nc1ccnc(C#N)n1,CC(=O)Nc1[c]cnc(C#N)n1 + [H],115.6
ethynyl,C#Cc1ccnc(C#N)n1,C#Cc1[c]cnc(C#N)n1 + [H],115.8
bromo,N#Cc1nccc(Br)n1,N#Cc1nc[c]c(Br)n1 + [H],116.2
chloro,N#Cc1nccc(Cl)n1,N#Cc1nc[c]c(Cl)n1 + [H],116.5
methoxy,COc1ccnc(C#N)n1,COc1[c]cnc(C#N)n1 + [H],116.5
hydroxy,N#Cc1nccc(O)n1,N#Cc1nc[c]c(O)n1 + [H],116.7
acetyl,CC(=O)c1ccnc(C#N)n1,CC(=O)c1[c]cnc(C#N)n1 + [H],117.0
formyl,N#Cc1nccc(C=O)n1,N#Cc1nc[c]c(C=O)n1 + [H],117.1
methylsulfonyl,CS(=O)(=O)c1ccnc(C#N)n1,CS(=O)(=O)c1[c]cnc(C#N)n1 + [H],117.7